## Conformers (calculated, isolated molecules, atoms numbered as in the SMILES, hydrogens last, machine-learned potential, ±0.004 eV)

### O=C(CO)C(=O)CS

conformer	shape	relative energy (eV)
1	O1-C2-C3-O4 0°; C2-C3-O4-H11 0°; O1-C2-C5-O6 -171°; C2-C5-C7-S8 73°; C5-C7-S8-H14 -78°; hydrogen bond O4-H···O1 2.08 Å	0.000
2	O1-C2-C3-O4 0°; C2-C3-O4-H11 0°; O1-C2-C5-O6 -180°; C2-C5-C7-S8 168°; C5-C7-S8-H14 33°; hydrogen bond O4-H···O1 2.08 Å	0.041
3	O1-C2-C3-O4 0°; C2-C3-O4-H11 1°; O1-C2-C5-O6 179°; C2-C5-C7-S8 180°; C5-C7-S8-H14 -180°; hydrogen bond O4-H···O1 2.08 Å	0.078
4	O1-C2-C3-O4 138°; C2-C3-O4-H11 65°; O1-C2-C5-O6 163°; C2-C5-C7-S8 -73°; C5-C7-S8-H14 78°; hydrogen bond O4-H···O6 2.14 Å	0.084
5	O1-C2-C3-O4 129°; C2-C3-O4-H11 66°; O1-C2-C5-O6 176°; C2-C5-C7-S8 77°; C5-C7-S8-H14 -77°; hydrogen bond O4-H···O6 2.13 Å	0.092

### CC(C)[C@@H]1CCC[C@@H](Br)C1

conformer	shape	relative energy (eV)
1	C1-C2-C4-C5 -57°; C2 on C4 equatorial; Br9 on C8 axial	0.000
2	C1-C2-C4-C5 -178°	0.230
3	C1-C2-C4-C5 75°	0.239
4	C1-C2-C4-C5 -59°	0.245
5	C1-C2-C4-C5 53°	0.281

### CC(C)[C@@H]1CCC[C@H](Br)C1

conformer	shape	relative energy (eV)
1	C1-C2-C4-C5 -168°; C2 on C4 equatorial; Br9 on C8 equatorial	0.000
2	C1-C2-C4-C5 -180°; C2 on C4 equatorial; Br9 on C8 equatorial	0.000
3	C1-C2-C4-C5 -55°	0.251
4	C1-C2-C4-C5 69°	0.258
5	C1-C2-C4-C5 -175°	0.287